A distorted molecule, calculated positions (pm) and forces (nN, ±0.014). Atoms in the order of the SMILES, hydrogens last

# N#CCC[C@@H](N=O)B(O)O

Energy above the relaxed shape: 212 zJ

N1: at (-100.6, 376.0, -138.2); force (-0.026, 0.087, -0.032)
C2: at (-64.4, 267.2, -123.8); force (0.023, -0.138, 0.054)
C3: at (-20.9, 129.3, -101.8); force (0.016, 0.108, 0.006)
C4: at (-91.1, 67.8, 19.4); force (0.321, 1.492, 1.270)
C5: at (-48.7, -76.3, 43.6); force (-0.455, 2.790, 0.191)
N6: at (-92.4, -135.6, -75.5); force (1.499, -13.706, 1.513)
O7: at (-77.4, -278.6, -53.7); force (-1.491, 9.411, -2.605)
B8: at (106.1, -98.5, 78.9); force (0.688, -0.301, -0.099)
O9: at (176.2, 10.3, 119.5); force (-0.190, -0.033, -0.005)
O10: at (165.3, -219.9, 73.1); force (-0.137, 0.332, 0.100)
H11: at (87.0, 129.7, -86.8); force (0.027, -0.003, 0.009)
H12: at (-42.5, 71.5, -191.6); force (0.024, 0.059, -0.001)
H13: at (-199.0, 72.4, 4.2); force (0.026, -0.069, 0.035)
H14: at (-68.1, 126.8, 108.1); force (-0.060, 0.212, -0.056)
H15: at (-102.4, -117.3, 130.0); force (-0.034, -0.194, -0.212)
H16: at (266.1, -12.0, 144.9); force (-0.021, -0.015, 0.001)
H17: at (104.4, -289.2, 45.6); force (-0.208, -0.031, -0.169)